# Computed acidities (gas phase, 298.15 K, ±0.5 kcal/mol)

## NC=CC=Cc1ccncc1

{"ion_formed": "[NH-]C=CC=Cc1ccncc1", "atom": "N", "deprotonation_enthalpy_kcal_per_mol": 344.1}

## N#Cc1c[nH]c2cc(C=O)ccc12

{"ion_formed": "N#Cc1c[n-]c2cc(C=O)ccc12", "atom": "N", "deprotonation_enthalpy_kcal_per_mol": 322.6}